## Bond strengths (calculated, isolated molecules, 298.15 K, some bonds left out, ±2 kJ/mol)

### C=C=CCc1ccncc1

bond,radicals formed,bond dissociation enthalpy (kJ/mol)
C-C,[CH]=C=C + [CH2]c1ccncc1,285
C-C,[CH2]C=C=C + [c]1ccncc1,375
C-H,[CH]=C=CCc1ccncc1 + [H],377
C-H,C=C=[C]Cc1ccncc1 + [H],370
C-H,C=C=C[CH]c1ccncc1 + [H],332
C-H,C=C=CCc1[c]cncc1 + [H],473
C-H,C=C=CCc1c[c]ncc1 + [H],448

### C=CC=C=CC

bond,radicals formed,bond dissociation enthalpy (kJ/mol)
C-C,[CH]=C + [CH]=C=CC,391
C-C,[CH]=C=CC=C + [CH3],306
C-H,[CH]=CC=C=CC + [H],468
C-H,C=[C]C=C=CC + [H],438
C-H,C=C[C]=C=CC + [H],359
C-H,C=CC=C=[C]C + [H],338
C-H,[CH2]C=C=CC=C + [H],373

### C=CC=C=CCC(C)(C)C

bond,radicals formed,bond dissociation enthalpy (kJ/mol)
C-C,[CH]=C + [CH]=C=CCC(C)(C)C,392
C-C,[CH]=C=CC=C + [CH2]C(C)(C)C,308
C-C,[CH2]C=C=CC=C + C[C](C)C,312
C-C,C=CC=C=CC[C](C)C + [CH3],367
C-H,[CH]=CC=C=CCC(C)(C)C + [H],468
C-H,C=[C]C=C=CCC(C)(C)C + [H],459
C-H,C=C[C]=C=CCC(C)(C)C + [H],359
C-H,C=CC=C=[C]CC(C)(C)C + [H],336
C-H,C=CC=C=C[CH]C(C)(C)C + [H],369
C-H,[CH2]C(C)(C)CC=C=CC=C + [H],427

### C=CC=C=CCCN

bond,radicals formed,bond dissociation enthalpy (kJ/mol)
C-C,[CH]=C + [CH]=C=CCCN,390
C-C,[CH]=C=CC=C + [CH2]CN,305
C-C,[CH2]C=C=CC=C + [CH2]N,292
C-N,[CH2]CC=C=CC=C + [NH2],358
C-H,[CH]=CC=C=CCCN + [H],468
C-H,C=C[C]=C=CCCN + [H],358
C-H,C=CC=C=[C]CCN + [H],336
C-H,C=CC=C=C[CH]CN + [H],364
C-H,C=CC=C=CC[CH]N + [H],384
N-H,C=CC=C=CCC[NH] + [H],416